# C40 fullerenes with a closed shell (±17 kJ/mol), computed

| cage | pairs of pentagons that share an edge | roundness (shortest over longest axis) | energy above the lowest C40 cage with a closed shell (kJ/mol) |
| --- | --- | --- | --- |
| C40 no. 21 | 12 | 0.72 | 193 |
| C40 no. 29 | 11 | 0.83 | 95 |
| C40 no. 10 | 13 | 0.71 | 243 |
| C40 no. 27 | 12 | 0.79 | 188 |

Over 23 cages, each further pair of touching pentagons costs about 82 kJ/mol.